**Computed reaction energies (isolated molecules, 298.15 K, machine-learned potential, ±0.6 kcal/mol)**

reaction                                                 reaction enthalpy (kcal/mol)  ΔG (kcal/mol)
CC(C)C1CC1c1ccccc1 + ClCl ⇌ CC(CCl)C1CC1c1ccccc1 + Cl    -28.3                         -27.6
CC(C)C1CC1c1ccccc1 + ClCl ⇌ CC(C)C1(Cl)CC1c1ccccc1 + Cl  -29.9                         -28.8
CC(C)C1CC1c1ccccc1 + [H][H] ⇌ CC(C)CCCc1ccccc1           -32.4                         -24.4
CC(C)C1CC1c1ccccc1 + ClCl ⇌ CC(C)C1CC1c1ccccc1Cl + Cl    -29.1                         -28.1
CC1CC1B(O)O + [H][H] ⇌ CCCCB(O)O                         -31.5                         -23.8
CC1CC1B(O)O + ClCl ⇌ CC1C(Cl)C1B(O)O + Cl                -28.3                         -27.8
CC1CC1B(O)O + ClCl ⇌ CC1(Cl)CC1B(O)O + Cl                -30.7                         -29.7
CC1CC1B(O)O + [H][H] ⇌ CC(C)CB(O)O                       -29.5                         -21.3